Enthalpies of homolysis (calculated, gas phase, 298.15 K, from a machine-learned potential, ±0.5 kcal/mol):

CNc1cccc(CN)c1

bond	radicals formed	enthalpy of homolysis (kcal/mol)
C-N	methyl radical, [CH3] + [NH]c1cccc(CN)c1	71.7
C-N	[CH2]c1cccc(NC)c1 + amino radical, [NH2]	73.1
C-H	CNc1cccc([CH]N)c1 + hydrogen atom, [H]	80.4
N-H	C[N]c1cccc(CN)c1 + hydrogen atom, [H]	88.2
C-H	[CH2]Nc1cccc(CN)c1 + hydrogen atom, [H]	91.2
C-C	CNc1c[c]ccc1 + [CH2]N	94.9
N-H	CNc1cccc(C[NH])c1 + hydrogen atom, [H]	100.2
C-N	C[NH] + NCc1c[c]ccc1	100.5
C-H	CNc1c[c]cc(CN)c1 + hydrogen atom, [H]	112.2
C-H	CNc1[c]c(CN)ccc1 + hydrogen atom, [H]	112.5
C-H	CNc1[c]ccc(CN)c1 + hydrogen atom, [H]	113.0
C-H	CNc1cc[c]c(CN)c1 + hydrogen atom, [H]	113.5

CN(CC1CC1)C(=O)CN

bond	radicals formed	enthalpy of homolysis (kcal/mol)
C-C	CN([C]=O)CC1CC1 + [CH2]N	78.6
C-H	CN(CC1CC1)C(=O)[CH]N + hydrogen atom, [H]	81.5
C-N	[CH2]C(=O)N(C)CC1CC1 + amino radical, [NH2]	83.1
C-N	C[N]C(=O)CN + [CH2]C1CC1	87.1
C-N	methyl radical, [CH3] + NCC(=O)[N]CC1CC1	88.8
C-N	C[N]CC1CC1 + NC[C]=O	90.2
C-C	[CH2]N(C)C(=O)CN + [CH]1CC1	90.9
C-H	[CH2]N(CC1CC1)C(=O)CN + hydrogen atom, [H]	91.8
C-H	CN([CH]C1CC1)C(=O)CN + hydrogen atom, [H]	93.1
N-H	CN(CC1CC1)C(=O)C[NH] + hydrogen atom, [H]	99.7
C-H	CN(C[C]1CC1)C(=O)CN + hydrogen atom, [H]	106.3
C-H	CN(CC1[CH]C1)C(=O)CN + hydrogen atom, [H]	108.9

COC(=O)c1nc2ccc(SC)cc2[nH]1

bond	radicals formed	enthalpy of homolysis (kcal/mol)
C-S	COC(=O)c1nc2ccc([S])cc2[nH]1 + methyl radical, [CH3]	65.6
C-S	COC(=O)c1nc2cc[c]cc2[nH]1 + C[S]	85.9
C-O	methyl radical, [CH3] + CSc1ccc2nc(C([O])=O)[nH]c2c1	90.1
C-H	[CH2]Sc1ccc2nc(C(=O)OC)[nH]c2c1 + hydrogen atom, [H]	93.0
N-H	COC(=O)C1=Nc2ccc(SC)cc2[N]1 + hydrogen atom, [H]	99.1
C-H	[CH2]OC(=O)c1nc2ccc(SC)cc2[nH]1 + hydrogen atom, [H]	99.5
C-O	methoxy radical, C[O] + CSc1ccc2nc([C]=O)[nH]c2c1	102.0
C-C	CO[C]=O + CSc1ccc2n[c][nH]c2c1	110.3
C-H	COC(=O)c1nc2c[c]c(SC)cc2[nH]1 + hydrogen atom, [H]	112.2
C-H	COC(=O)c1nc2ccc(SC)[c]c2[nH]1 + hydrogen atom, [H]	112.6
C-H	COC(=O)c1nc2[c]cc(SC)cc2[nH]1 + hydrogen atom, [H]	114.6

CC(C)c1c[nH]c(C(=O)O)n1

bond	radicals formed	enthalpy of homolysis (kcal/mol)
C-C	methyl radical, [CH3] + C[CH]c1c[nH]c(C(=O)O)n1	78.7
C-H	C[C](C)c1c[nH]c(C(=O)O)n1 + hydrogen atom, [H]	87.3
N-H	CC(C)C1=C[N]C(C(=O)O)=N1 + hydrogen atom, [H]	100.3
C-H	[CH2]C(C)c1c[nH]c(C(=O)O)n1 + hydrogen atom, [H]	102.7
C-C	isopropyl radical, C[CH]C + O=C(O)c1n[c]c[nH]1	108.8
C-O	CC(C)c1c[nH]c([C]=O)n1 + hydroxyl radical, [OH]	112.4
C-C	CC(C)c1c[nH][c]n1 + O=[C]O	113.2
O-H	CC(C)c1c[nH]c(C([O])=O)n1 + hydrogen atom, [H]	113.6
C-H	CC(C)c1[c][nH]c(C(=O)O)n1 + hydrogen atom, [H]	120.7

CC(C)c1cccc(NC(=O)CC(=O)O)c1

bond	radicals formed	enthalpy of homolysis (kcal/mol)
C-C	methyl radical, [CH3] + C[CH]c1cccc(NC(=O)CC(=O)O)c1	76.7
C-C	CC(C)c1cccc(N[C]=O)c1 + [CH2]C(=O)O	84.0
C-H	C[C](C)c1cccc(NC(=O)CC(=O)O)c1 + hydrogen atom, [H]	87.0
C-N	CC(C)c1cccc([NH])c1 + O=[C]CC(=O)O	87.3
C-C	[CH2]C(=O)Nc1cccc(C(C)C)c1 + O=[C]O	89.7
C-H	CC(C)c1cccc(NC(=O)[CH]C(=O)O)c1 + hydrogen atom, [H]	92.1
N-H	CC(C)c1cccc([N]C(=O)CC(=O)O)c1 + hydrogen atom, [H]	97.8
C-C	isopropyl radical, C[CH]C + O=C(O)CC(=O)Nc1c[c]ccc1	101.1
C-H	[CH2]C(C)c1cccc(NC(=O)CC(=O)O)c1 + hydrogen atom, [H]	101.8
C-O	CC(C)c1cccc(NC(=O)C[C]=O)c1 + hydroxyl radical, [OH]	110.5
O-H	CC(C)c1cccc(NC(=O)CC([O])=O)c1 + hydrogen atom, [H]	111.8
C-H	CC(C)c1[c]c(NC(=O)CC(=O)O)ccc1 + hydrogen atom, [H]	112.4
C-H	CC(C)c1c[c]cc(NC(=O)CC(=O)O)c1 + hydrogen atom, [H]	112.6
C-H	CC(C)c1[c]ccc(NC(=O)CC(=O)O)c1 + hydrogen atom, [H]	112.9
C-N	CC(C)c1c[c]ccc1 + [NH]C(=O)CC(=O)O	113.1
C-H	CC(C)c1cc[c]c(NC(=O)CC(=O)O)c1 + hydrogen atom, [H]	113.7

ClCC#CCCl

bond	radicals formed	enthalpy of homolysis (kcal/mol)
C-Cl	chlorine atom, [Cl] + [CH2]C#CCCl	69.4
C-H	Cl[CH]C#CCCl + hydrogen atom, [H]	86.7
C-C	[CH2]Cl + [C]#CCCl	120.6